**Deprotonation enthalpies, computed (isolated molecules, 298.15 K, ±0.4 kcal/mol)**

CSCOCC(=O)O:

{"ion_formed": "CSCOCC(=O)[O-]", "atom": "O", "deprotonation_enthalpy_kcal_per_mol": 337.2}
{"ion_formed": "CSCO[CH-]C(=O)O", "atom": "C", "deprotonation_enthalpy_kcal_per_mol": 365.1}

CSCOCCN:

{"ion_formed": "CSCOCC[NH-]", "atom": "N", "deprotonation_enthalpy_kcal_per_mol": 392.1}

CSCOCCO:

{"ion_formed": "CSCOCC[O-]", "atom": "O", "deprotonation_enthalpy_kcal_per_mol": 370.0}